Conformers of CP(C)[C@H]1[C@@H]2CCC[C@@H]21, computed (isolated molecules, atoms numbered as in the SMILES, hydrogens last, machine-learned potential, ±0.1 kcal/mol)

conformer: shape, ΔE (kcal/mol)
1: C1-P2-C4-C5 95°, 0.00
2: C1-P2-C4-C5 -37°, 1.91
3: C1-P2-C4-C5 -164°, 3.48
4: C1-P2-C4-C5 -35°, 5.25